# Conformers (calculated, gas phase, atoms numbered as in the SMILES, hydrogens last, ±0.1 kcal/mol)

## C[C@]12SCC[C@H]1[C@H]1NCO[C@H]1[C@H]2S(=O)(=O)c1nnon1

conformer,shape,ΔE (kcal/mol)
1,C11-C12-S13-O14 -173°; C12-S13-C16-N17 -36°,0.00
2,C11-C12-S13-O14 -167°; C12-S13-C16-N17 125°; hydrogen bond N8-H···O15 2.16 Å,0.88
3,C11-C12-S13-O14 68°; C12-S13-C16-N17 -146°; hydrogen bond N8-H···O14 2.17 Å,1.74
4,C11-C12-S13-O14 -58°; C12-S13-C16-N17 -99°,2.12

## C[C@]12SCC[C@H]1[C@@H]1NCO[C@@H]1[C@H]2S(=O)(=O)c1nnon1

conformer,shape,ΔE (kcal/mol)
1,C11-C12-S13-O14 -173°; C12-S13-C16-N17 -63°,0.00
2,C11-C12-S13-O14 49°; C12-S13-C16-N17 -62°,1.85
3,C11-C12-S13-O14 -52°; C12-S13-C16-N17 -40°,2.03
4,C11-C12-S13-O14 -167°; C12-S13-C16-N17 98°,2.35
5,C11-C12-S13-O14 42°; C12-S13-C16-N17 -57°,4.57

## CN(CC#N)C(=O)CC1CC1

conformer,shape,ΔE (kcal/mol)
1,C1-N2-C3-C4 -64°; C1-N2-C6-O7 171°; N2-C6-C8-C9 80°; C6-C8-C9-C10 74°,0.00
2,C1-N2-C3-C4 -63°; C1-N2-C6-O7 166°; N2-C6-C8-C9 -173°; C6-C8-C9-C10 157°,0.15
3,C1-N2-C3-C4 -63°; C1-N2-C6-O7 170°; N2-C6-C8-C9 176°; C6-C8-C9-C10 -158°,0.15
4,C1-N2-C3-C4 -63°; C1-N2-C6-O7 -177°; N2-C6-C8-C9 -77°; C6-C8-C9-C10 -74°,0.27
5,C1-N2-C3-C4 -62°; C1-N2-C6-O7 170°; N2-C6-C8-C9 -79°; C6-C8-C9-C10 -75°,0.28

## CC(=O)OCC(C)(C)OC(C)=O

conformer,shape,ΔE (kcal/mol)
1,C1-C2-O4-C5 179°; C2-O4-C5-C6 -95°; O4-C5-C6-C7 -168°; C5-C6-O9-C10 65°; C6-O9-C10-C11 -173°,0.00
2,C1-C2-O4-C5 -179°; C2-O4-C5-C6 -174°; O4-C5-C6-C7 62°; C5-C6-O9-C10 -58°; C6-O9-C10-C11 178°,0.55
3,C1-C2-O4-C5 -179°; C2-O4-C5-C6 -179°; O4-C5-C6-C7 54°; C5-C6-O9-C10 -179°; C6-O9-C10-C11 -179°,0.74
4,C1-C2-O4-C5 180°; C2-O4-C5-C6 106°; O4-C5-C6-C7 -65°; C5-C6-O9-C10 -179°; C6-O9-C10-C11 -180°,1.02
5,C1-C2-O4-C5 179°; C2-O4-C5-C6 175°; O4-C5-C6-C7 -61°; C5-C6-O9-C10 -65°; C6-O9-C10-C11 -177°,1.12

## C(=C\n1cnnn1)/c1cnc2cnccc2c1

conformer,shape,ΔE (kcal/mol)
1,C1-C2-N3-C4 179°; C2-C1-C8-C9 1°,0.00
2,C1-C2-N3-C4 -174°; C2-C1-C8-C9 -153°,0.63
3,C1-C2-N3-C4 -1°; C2-C1-C8-C9 0°,0.71
4,C1-C2-N3-C4 -15°; C2-C1-C8-C9 -16°,0.78

## C#CCC/N=C/CC=C

conformer,shape,ΔE (kcal/mol)
1,C2-C3-C4-N5 66°; C3-C4-N5-C6 -109°; N5-C6-C7-C8 -113°; C6-C7-C8-C9 -116°,0.00
2,C2-C3-C4-N5 70°; C3-C4-N5-C6 -116°; N5-C6-C7-C8 -119°; C6-C7-C8-C9 15°,0.20
3,C2-C3-C4-N5 68°; C3-C4-N5-C6 -111°; N5-C6-C7-C8 117°; C6-C7-C8-C9 116°,0.23
4,C2-C3-C4-N5 -177°; C3-C4-N5-C6 -122°; N5-C6-C7-C8 -115°; C6-C7-C8-C9 -114°,0.45
5,C2-C3-C4-N5 -178°; C3-C4-N5-C6 -125°; N5-C6-C7-C8 -119°; C6-C7-C8-C9 -114°,0.47